**Geometry and vibrations (computed, gas phase, Å, at the energy minimum)**

N#Cc1ccc2cccc([N+](=O)[O-])c2c1, C11H6N2O2:

21
N#Cc1ccc2cccc([N+](=O)[O-])c2c1 C11H6N2O2
C 1.10 -1.42 -1.88
C -0.27 -0.60 2.70
C 0.71 0.26 -3.63
C 0.58 -0.16 -2.26
C 0.30 -1.41 1.74
H -1.22 1.31 3.07
C -0.79 0.65 2.34
N -1.35 2.36 0.74
H -0.32 -0.92 3.73
H 0.70 -2.37 2.01
H 1.39 -2.77 -0.27
H 1.57 -2.05 -2.62
C 0.37 -0.99 0.39
C -0.17 0.27 -0.00
O -1.94 2.50 -0.33
C 0.99 -1.82 -0.58
N 0.83 0.58 -4.74
H -0.44 1.62 -1.68
C -0.04 0.67 -1.36
O -1.25 3.23 1.60
C -0.75 1.06 1.03

Frequencies (harmonic, cm-1): 54, 72, 113, 125, 186, 223, 234, 350, 354, 394, 412, 434, 467, 511, 552, 571, 597, 662, 672, 686, 750, 760, 803, 811, 856, 882, 910, 925, 945, 986, 1001, 1035, 1089, 1168, 1176, 1182, 1225, 1249, 1288, 1364, 1385, 1403, 1409, 1473, 1488, 1544, 1586, 1615, 1648, 1680, 2282, 3189, 3192, 3212, 3216, 3228, 3247
Zero-point energy: 92.7 kcal/mol
Entropy at 298.15 K (vibrations below 60 cm^-1 counted as 60): 443.0 J/(mol K)
Rotational constants (GHz): 0.942, 0.506, 0.335

N#Cc1cccc2ccc(-c3ccccc3)cc12, C17H11N:

29
N#Cc1cccc2ccc(-c3ccccc3)cc12 C17H11N
C 2.24 0.88 -0.24
H 4.37 -0.38 -1.31
C 2.31 -3.03 -1.85
C -0.12 0.62 0.28
C 2.28 -0.43 -0.78
C 1.08 1.39 0.28
C -2.50 2.53 2.51
H -0.99 -1.26 -0.22
H 2.32 -4.02 -2.26
H -4.72 1.22 0.32
C -1.36 1.19 0.84
H -2.64 0.30 -0.63
H 4.39 -2.66 -2.25
C -0.05 -3.31 -1.35
C -3.72 2.25 1.92
C 1.09 -1.20 -0.78
C -3.77 1.44 0.79
H 1.06 2.39 0.67
H 3.14 1.47 -0.24
C -1.32 2.01 1.97
H -4.63 2.66 2.33
C 1.14 -2.52 -1.33
C 3.48 -2.25 -1.84
C 3.47 -0.98 -1.32
C -0.10 -0.65 -0.24
C -2.60 0.91 0.25
N -1.02 -3.94 -1.36
H -0.38 2.22 2.46
H -2.45 3.16 3.39

Frequencies (harmonic, cm-1): 47, 55, 76, 116, 135, 173, 199, 261, 278, 330, 383, 412, 418, 452, 462, 501, 521, 553, 572, 586, 599, 626, 682, 705, 709, 711, 763, 773, 807, 853, 859, 865, 880, 916, 936, 940, 985, 991, 995, 1007, 1016, 1035, 1049, 1062, 1090, 1104, 1169, 1174, 1186, 1203, 1231, 1246, 1296, 1302, 1314, 1346, 1362, 1402, 1417, 1466, 1483, 1492, 1532, 1548, 1619, 1629, 1638, 1653, 1672, 2275, 3178, 3180, 3182, 3182, 3186, 3192, 3198, 3200, 3201, 3210, 3214
Zero-point energy: 141.9 kcal/mol
Entropy at 298.15 K (vibrations below 60 cm^-1 counted as 60): 483.9 J/(mol K)
Rotational constants (GHz): 0.902, 0.252, 0.202

N#Cc1cccc2ccc(Br)cc12, C11H6BrN:

19
N#Cc1cccc2ccc(Br)cc12 C11H6BrN
H 2.57 0.53 -2.28
N 3.31 1.98 0.77
C -1.86 -0.88 0.26
Br -1.35 0.71 4.03
C -0.47 -0.87 -1.78
C -1.06 0.23 2.23
C -0.68 -0.50 -0.43
C 1.67 0.24 -1.77
C 0.30 0.25 0.25
H -1.23 -1.44 -2.29
H -2.95 -0.80 2.10
H 0.83 -0.78 -3.47
C 1.48 0.61 -0.45
C 0.68 -0.50 -2.44
H 0.84 1.19 2.13
C 0.09 0.62 1.61
H -2.61 -1.45 -0.26
C -2.06 -0.52 1.57
C 2.50 1.37 0.22

Frequencies (harmonic, cm-1): 73, 101, 125, 187, 195, 259, 272, 381, 384, 452, 460, 507, 508, 577, 588, 619, 656, 706, 762, 794, 846, 848, 871, 905, 938, 980, 996, 1045, 1081, 1102, 1164, 1188, 1226, 1253, 1290, 1346, 1394, 1411, 1472, 1477, 1535, 1622, 1627, 1662, 2277, 3186, 3188, 3202, 3204, 3216, 3216
Zero-point energy: 84.9 kcal/mol
Entropy at 298.15 K (vibrations below 60 cm^-1 counted as 60): 425.5 J/(mol K)
Rotational constants (GHz): 1.101, 0.360, 0.271

N#Cc1cccc2ccc(C=O)cc12, C12H7NO:

21
N#Cc1cccc2ccc(C=O)cc12 C12H7NO
N -3.22 -2.23 0.53
H 0.76 -1.97 -3.46
H -1.59 -0.07 1.64
O 0.25 2.81 3.46
H -1.28 1.50 3.36
C 0.47 -1.52 -2.53
C 0.84 0.10 -0.77
H 2.49 1.49 -0.71
C -0.33 -0.34 -0.10
C -1.08 -1.40 -0.68
H 1.80 2.54 1.43
C 1.21 -0.50 -1.99
C 1.23 1.74 0.98
H -1.28 -2.77 -2.30
C -0.70 0.27 1.12
C -0.69 -1.97 -1.87
C -0.36 1.91 2.92
H 2.10 -0.15 -2.49
C 1.60 1.16 -0.19
C 0.06 1.29 1.65
C -2.26 -1.87 -0.02

Frequencies (harmonic, cm-1): 73, 101, 111, 175, 188, 189, 290, 342, 373, 378, 456, 474, 505, 505, 579, 589, 631, 660, 708, 766, 773, 805, 856, 868, 914, 915, 939, 995, 1003, 1022, 1046, 1085, 1158, 1187, 1205, 1232, 1270, 1293, 1359, 1393, 1414, 1424, 1482, 1494, 1547, 1628, 1637, 1674, 1755, 2278, 2946, 3173, 3185, 3187, 3204, 3212, 3217
Zero-point energy: 97.0 kcal/mol
Entropy at 298.15 K (vibrations below 60 cm^-1 counted as 60): 428.8 J/(mol K)
Rotational constants (GHz): 1.163, 0.539, 0.368

N#Cc1cccc2ccc(F)cc12, C11H6FN:

19
N#Cc1cccc2ccc(F)cc12 C11H6FN
C 2.07 -0.01 -1.66
C 1.50 -1.29 -1.52
C -1.27 -0.64 0.86
C -1.25 1.70 1.43
H -2.66 0.25 2.19
H -1.68 2.53 1.98
C 1.53 1.03 -0.96
H 0.27 2.89 0.51
C -1.85 -1.95 0.99
C 0.42 -1.54 -0.73
C 0.41 0.84 -0.12
F 2.05 -2.29 -2.22
N -2.31 -3.01 1.09
H 1.95 2.03 -1.05
C -0.17 1.91 0.61
H 0.02 -2.54 -0.65
C -0.15 -0.46 -0.00
H 2.92 0.12 -2.31
C -1.81 0.42 1.55

Frequencies (harmonic, cm-1): 92, 121, 140, 193, 294, 302, 391, 392, 448, 456, 492, 521, 535, 578, 592, 669, 708, 722, 762, 794, 848, 871, 894, 938, 939, 975, 995, 1043, 1087, 1150, 1184, 1203, 1235, 1276, 1285, 1352, 1399, 1416, 1481, 1498, 1553, 1630, 1640, 1680, 2276, 3184, 3191, 3204, 3209, 3216, 3219
Zero-point energy: 86.2 kcal/mol
Entropy at 298.15 K (vibrations below 60 cm^-1 counted as 60): 402.1 J/(mol K)
Rotational constants (GHz): 1.191, 0.743, 0.458

N#Cc1cccc2ccc([N+](=O)[O-])cc12, C11H6N2O2:

21
N#Cc1cccc2ccc([N+](=O)[O-])cc12 C11H6N2O2
C 0.02 1.88 -0.27
C 1.14 -1.66 -0.49
H -1.66 -2.09 1.34
C -1.02 2.60 0.28
O 2.21 -3.65 -0.90
C -1.98 0.58 1.17
O 3.10 -1.85 -1.70
C 1.14 -0.30 -0.68
C -0.88 -1.60 0.78
C 0.09 0.46 -0.12
N 1.88 3.10 -1.60
H -2.83 2.51 1.44
N 2.23 -2.45 -1.08
C 0.14 -2.33 0.23
C -0.93 -0.19 0.62
H 1.93 0.17 -1.25
H -2.76 0.07 1.74
C 1.04 2.56 -1.01
C -2.02 1.94 1.01
H -1.05 3.67 0.15
H 0.20 -3.40 0.34

Frequencies (harmonic, cm-1): 43, 76, 108, 130, 188, 204, 255, 332, 360, 380, 453, 462, 492, 509, 541, 574, 589, 633, 643, 709, 751, 767, 806, 811, 860, 872, 919, 940, 942, 991, 1002, 1046, 1083, 1127, 1158, 1189, 1228, 1254, 1286, 1362, 1382, 1394, 1419, 1476, 1490, 1546, 1597, 1631, 1642, 1676, 2279, 3188, 3194, 3205, 3217, 3217, 3240
Zero-point energy: 92.7 kcal/mol
Entropy at 298.15 K (vibrations below 60 cm^-1 counted as 60): 442.2 J/(mol K)
Rotational constants (GHz): 1.037, 0.468, 0.322